## Isomers of C6H5N3S (computed, gas phase, 298.15 K, ±0.5 kcal/mol)

| isomer | relative enthalpy (kcal/mol) |
| --- | --- |
| c1csc(-n2ccnn2)c1 | 8.3 |
| c1csc(-c2cnn[nH]2)c1 | 0.0 |